# Bond strengths (computed, isolated molecules, 298.15 K, some bonds left out, from a machine-learned potential, ±0.02 eV)

## C=CC(C)NC=CSC

bond,radicals formed,bond dissociation enthalpy (eV)
C-C,[CH]=C + C[CH]NC=CSC,3.997
C-C,C=C[CH]NC=CSC + [CH3],3.044
C-N,C=C[CH]C + CSC=C[NH],2.292
C-N,C=CC(C)[NH] + [CH]=CSC,4.451
C-S,[CH]=CNC(C)C=C + C[S],3.837
C-S,C=CC(C)NC=C[S] + [CH3],2.448
C-H,[CH]=CC(C)NC=CSC + [H],4.835
C-H,C=[C]C(C)NC=CSC + [H],4.754
C-H,C=C[C](C)NC=CSC + [H],3.390
C-H,[CH2]C(C=C)NC=CSC + [H],4.456
N-H,C=CC(C)[N]C=CSC + [H],3.538
C-H,C=CC(C)N[C]=CSC + [H],4.668
C-H,C=CC(C)NC=[C]SC + [H],4.535
C-H,[CH2]SC=CNC(C)C=C + [H],4.095

## CC(=O)OC(CS)=NO

bond,radicals formed,bond dissociation enthalpy (eV)
C-C,[CH3] + O=[C]OC(CS)=NO,4.132
C-O,C[C]=O + [O]C(CS)=NO,2.887
C-O,CC([O])=O + ON=[C]CS,4.154
C-C,CC(=O)O[C]=NO + [CH2]S,4.167
C-S,[CH2]C(=NO)OC(C)=O + [SH],2.704
N-O,CC(=O)OC(=[N])CS + [OH],2.833
C-H,[CH2]C(=O)OC(CS)=NO + [H],4.284
C-H,CC(=O)OC([CH]S)=NO + [H],3.626
S-H,CC(=O)OC(C[S])=NO + [H],3.830
O-H,CC(=O)OC(CS)=N[O] + [H],3.810

## OB(O)C1C=COC=C1

bond,radicals formed,bond dissociation enthalpy (eV)
B-O,[OH] + O[B]C1C=COC=C1,6.501
C-B,O[B]O + [CH]1C=COC=C1,3.319
C-H,OB(O)[C]1C=COC=C1 + [H],2.941
C-H,OB(O)C1[C]=COC=C1 + [H],4.879
C-H,OB(O)C1C=[C]OC=C1 + [H],4.898

## COC(C)CS

bond,radicals formed,bond dissociation enthalpy (eV)
C-O,[CH3] + CC([O])CS,3.650
C-O,C[O] + C[CH]CS,3.714
C-C,CO[CH]CS + [CH3],3.689
C-C,C[CH]OC + [CH2]S,3.475
C-S,[CH2]C(C)OC + [SH],3.324
C-H,[CH2]OC(C)CS + [H],4.148
C-H,CO[C](C)CS + [H],4.057
C-H,[CH2]C(CS)OC + [H],4.417
C-H,COC(C)[CH]S + [H],4.026
S-H,COC(C)C[S] + [H],3.806

## CC(=O)C1CNCNC1

bond,radicals formed,bond dissociation enthalpy (eV)
C-C,[CH3] + O=[C]C1CNCNC1,3.629
C-C,C[C]=O + [CH]1CNCNC1,3.652
C-H,[CH2]C(=O)C1CNCNC1 + [H],4.165
C-H,CC(=O)[C]1CNCNC1 + [H],3.996
C-H,CC(=O)C1[CH]NCNC1 + [H],4.117
N-H,CC(=O)C1C[N]CNC1 + [H],4.169
C-H,CC(=O)C1CN[CH]NC1 + [H],4.029

## CCOc1cocn1

bond,radicals formed,bond dissociation enthalpy (eV)
C-C,[CH3] + [CH2]Oc1cocn1,3.877
C-O,[CH2]C + [O]c1cocn1,2.709
C-O,CC[O] + [c]1cocn1,4.662
C-H,[CH2]COc1cocn1 + [H],4.469
C-H,C[CH]Oc1cocn1 + [H],4.204
C-H,CCOc1[c]ocn1 + [H],5.307
C-H,CCOc1co[c]n1 + [H],5.153

## CS(=O)c1cccs1

bond,radicals formed,bond dissociation enthalpy (eV)
C-S,[CH3] + O=[S]c1cccs1,2.209
C-S,C[S]=O + [c]1cccs1,2.975
C-H,[CH2]S(=O)c1cccs1 + [H],4.463
C-H,CS(=O)c1[c]ccs1 + [H],5.033
C-H,CS(=O)c1c[c]cs1 + [H],5.010
C-H,CS(=O)c1cc[c]s1 + [H],5.081

## CC(=O)OCC(C)(C)N

bond,radicals formed,bond dissociation enthalpy (eV)
C-C,[CH3] + CC(C)(N)CO[C]=O,4.081
C-O,C[C]=O + CC(C)(N)C[O],4.321
C-O,CC([O])=O + [CH2]C(C)(C)N,3.892
C-C,[CH2]OC(C)=O + C[C](C)N,3.584
C-C,C[C](N)COC(C)=O + [CH3],3.593
C-N,C[C](C)COC(C)=O + [NH2],3.764
C-H,[CH2]C(=O)OCC(C)(C)N + [H],4.272
C-H,CC(=O)O[CH]C(C)(C)N + [H],4.274
C-H,[CH2]C(C)(N)COC(C)=O + [H],4.447
N-H,CC(=O)OCC(C)(C)[NH] + [H],4.405